**Calculated heats of reaction (isolated molecules, 298.15 K, from a machine-learned potential, ±0.02 eV)**

reaction                                 ΔH (eV)
COC(C)(C)CS + C ⇌ CCS + COC(C)C          0.236
COC(C)(C)CS + C ⇌ COC(C)(C)C + CS        0.162
COC(C)(C)CS + ClCl ⇌ CC(C)(CS)OCCl + Cl  -1.351
COC(C)(C)CS + ClCl ⇌ COC(C)(CS)CCl + Cl  -1.167